Bond strengths (computed, isolated molecules, 298.15 K, ±2 kJ/mol)

**CC(C)(C)CC(=S)OCC1CCC1**

| bond | radicals formed | bond dissociation enthalpy (kJ/mol) |
| --- | --- | --- |
| C-C | [CH3] + C[C](C)CC(=S)OCC1CCC1 | 360.1 |
| C-C | C[C](C)C + [CH2]C(=S)OCC1CCC1 | 320.1 |
| C-C | [CH2]C(C)(C)C + S=[C]OCC1CCC1 | 375.6 |
| C-O | CC(C)(C)C[C]=S + [O]CC1CCC1 | 395.4 |
| C-O | CC(C)(C)CC([O])=S + [CH2]C1CCC1 | 268.7 |
| C-C | [CH2]OC(=S)CC(C)(C)C + [CH]1CCC1 | 380.3 |
| C-H | [CH2]C(C)(C)CC(=S)OCC1CCC1 + [H] | 428.1 |
| C-H | CC(C)(C)[CH]C(=S)OCC1CCC1 + [H] | 372.1 |
| C-H | CC(C)(C)CC(=S)O[CH]C1CCC1 + [H] | 402.2 |
| C-H | CC(C)(C)CC(=S)OC[C]1CCC1 + [H] | 414.7 |
| C-H | CC(C)(C)CC(=S)OCC1[CH]CC1 + [H] | 419.6 |
| C-H | CC(C)(C)CC(=S)OCC1C[CH]C1 + [H] | 417.7 |

**CC(C)(C)CC(=S)OCCCl**

| bond | radicals formed | bond dissociation enthalpy (kJ/mol) |
| --- | --- | --- |
| C-C | [CH3] + C[C](C)CC(=S)OCCCl | 359.7 |
| C-C | C[C](C)C + [CH2]C(=S)OCCCl | 320.6 |
| C-C | [CH2]C(C)(C)C + S=[C]OCCCl | 380.0 |
| C-O | CC(C)(C)C[C]=S + [O]CCCl | 393.8 |
| C-O | CC(C)(C)CC([O])=S + [CH2]CCl | 264.3 |
| C-C | [CH2]OC(=S)CC(C)(C)C + [CH2]Cl | 366.1 |
| C-Cl | [CH2]COC(=S)CC(C)(C)C + [Cl] | 353.3 |
| C-H | [CH2]C(C)(C)CC(=S)OCCCl + [H] | 429.8 |
| C-H | CC(C)(C)[CH]C(=S)OCCCl + [H] | 371.0 |
| C-H | CC(C)(C)CC(=S)O[CH]CCl + [H] | 402.5 |
| C-H | CC(C)(C)CC(=S)OC[CH]Cl + [H] | 407.1 |

**CC(C)(C)COC(=S)CCO**

| bond | radicals formed | bond dissociation enthalpy (kJ/mol) |
| --- | --- | --- |
| C-C | [CH3] + C[C](C)COC(=S)CCO | 363.4 |
| C-C | C[C](C)C + [CH2]OC(=S)CCO | 364.0 |
| C-O | [CH2]C(C)(C)C + [O]C(=S)CCO | 275.1 |
| C-O | CC(C)(C)C[O] + OCC[C]=S | 395.9 |
| C-C | CC(C)(C)CO[C]=S + [CH2]CO | 378.9 |
| C-C | [CH2]C(=S)OCC(C)(C)C + [CH2]O | 323.5 |
| C-O | [CH2]CC(=S)OCC(C)(C)C + [OH] | 400.7 |
| C-H | [CH2]C(C)(C)COC(=S)CCO + [H] | 429.3 |
| C-H | CC(C)(C)[CH]OC(=S)CCO + [H] | 413.4 |
| C-H | CC(C)(C)COC(=S)[CH]CO + [H] | 392.3 |
| C-H | CC(C)(C)COC(=S)C[CH]O + [H] | 393.4 |
| O-H | CC(C)(C)COC(=S)CC[O] + [H] | 445.3 |

**CC(C)CC(=S)OCOC(F)(F)F**

| bond | radicals formed | bond dissociation enthalpy (kJ/mol) |
| --- | --- | --- |
| C-C | [CH3] + C[CH]CC(=S)OCOC(F)(F)F | 371.4 |
| C-C | C[CH]C + [CH2]C(=S)OCOC(F)(F)F | 323.2 |
| C-C | [CH2]C(C)C + FC(F)(F)OCO[C]=S | 385.3 |
| C-O | CC(C)C[C]=S + [O]COC(F)(F)F | 383.5 |
| C-O | CC(C)CC([O])=S + [CH2]OC(F)(F)F | 272.6 |
| C-O | [CH2]OC(=S)CC(C)C + [O]C(F)(F)F | 410.9 |
| C-O | CC(C)CC(=S)OC[O] + F[C](F)F | 420.9 |
| C-F | CC(C)CC(=S)OCO[C](F)F + [F] | 535.0 |
| C-H | [CH2]C(C)CC(=S)OCOC(F)(F)F + [H] | 428.7 |
| C-H | C[C](C)CC(=S)OCOC(F)(F)F + [H] | 405.0 |
| C-H | CC(C)[CH]C(=S)OCOC(F)(F)F + [H] | 363.0 |
| C-H | CC(C)CC(=S)O[CH]OC(F)(F)F + [H] | 422.8 |

**CC(C)CC(=S)OCc1ccc(C#N)cc1**

| bond | radicals formed | bond dissociation enthalpy (kJ/mol) |
| --- | --- | --- |
| C-C | [CH3] + C[CH]CC(=S)OCc1ccc(C#N)cc1 | 373.7 |
| C-C | C[CH]C + [CH2]C(=S)OCc1ccc(C#N)cc1 | 327.3 |
| C-C | [CH2]C(C)C + N#Cc1ccc(CO[C]=S)cc1 | 380.9 |
| C-O | CC(C)C[C]=S + N#Cc1ccc(C[O])cc1 | 399.8 |
| C-O | CC(C)CC([O])=S + [CH2]c1ccc(C#N)cc1 | 212.2 |
| C-C | [CH2]OC(=S)CC(C)C + N#Cc1cc[c]cc1 | 427.9 |
| C-C | CC(C)CC(=S)OCc1cc[c]cc1 + [C]#N | 559.0 |
| C-H | [CH2]C(C)CC(=S)OCc1ccc(C#N)cc1 + [H] | 427.2 |
| C-H | C[C](C)CC(=S)OCc1ccc(C#N)cc1 + [H] | 403.4 |
| C-H | CC(C)[CH]C(=S)OCc1ccc(C#N)cc1 + [H] | 368.5 |
| C-H | CC(C)CC(=S)O[CH]c1ccc(C#N)cc1 + [H] | 357.5 |
| C-H | CC(C)CC(=S)OCc1[c]cc(C#N)cc1 + [H] | 476.0 |
| C-H | CC(C)CC(=S)OCc1c[c]c(C#N)cc1 + [H] | 479.0 |

**CCC(=S)OCCC(=O)O**

| bond | radicals formed | bond dissociation enthalpy (kJ/mol) |
| --- | --- | --- |
| C-C | [CH3] + [CH2]C(=S)OCCC(=O)O | 333.0 |
| C-C | [CH2]C + O=C(O)CCO[C]=S | 375.2 |
| C-O | CC[C]=S + [O]CCC(=O)O | 398.1 |
| C-O | CCC([O])=S + [CH2]CC(=O)O | 270.5 |
| C-C | [CH2]OC(=S)CC + [CH2]C(=O)O | 359.2 |
| C-C | [CH2]COC(=S)CC + O=[C]O | 390.5 |
| C-O | CCC(=S)OCC[C]=O + [OH] | 460.4 |
| C-H | [CH2]CC(=S)OCCC(=O)O + [H] | 428.0 |
| C-H | C[CH]C(=S)OCCC(=O)O + [H] | 365.0 |
| C-H | CCC(=S)O[CH]CC(=O)O + [H] | 413.6 |
| C-H | CCC(=S)OC[CH]C(=O)O + [H] | 403.9 |
| O-H | CCC(=S)OCCC([O])=O + [H] | 461.3 |

**CCC(=S)OCCc1ccccc1**

| bond | radicals formed | bond dissociation enthalpy (kJ/mol) |
| --- | --- | --- |
| C-C | [CH3] + [CH2]C(=S)OCCc1ccccc1 | 332.8 |
| C-C | [CH2]C + S=[C]OCCc1ccccc1 | 371.9 |
| C-O | CC[C]=S + [O]CCc1ccccc1 | 397.4 |
| C-O | CCC([O])=S + [CH2]Cc1ccccc1 | 275.1 |
| C-C | [CH2]OC(=S)CC + [CH2]c1ccccc1 | 325.8 |
| C-C | [CH2]COC(=S)CC + [c]1ccccc1 | 433.9 |
| C-H | [CH2]CC(=S)OCCc1ccccc1 + [H] | 426.0 |
| C-H | C[CH]C(=S)OCCc1ccccc1 + [H] | 363.0 |
| C-H | CCC(=S)O[CH]Cc1ccccc1 + [H] | 409.5 |
| C-H | CCC(=S)OC[CH]c1ccccc1 + [H] | 370.4 |
| C-H | CCC(=S)OCCc1[c]cccc1 + [H] | 469.6 |
| C-H | CCC(=S)OCCc1c[c]ccc1 + [H] | 469.7 |
| C-H | CCC(=S)OCCc1cc[c]cc1 + [H] | 472.4 |

**CCCC(=S)OCC(=O)O**

| bond | radicals formed | bond dissociation enthalpy (kJ/mol) |
| --- | --- | --- |
| C-C | [CH3] + [CH2]CC(=S)OCC(=O)O | 378.5 |
| C-C | [CH2]C + [CH2]C(=S)OCC(=O)O | 330.2 |
| C-C | [CH2]CC + O=C(O)CO[C]=S | 385.6 |
| C-O | CCC[C]=S + [O]CC(=O)O | 403.5 |
| C-O | CCCC([O])=S + [CH2]C(=O)O | 241.2 |
| C-C | [CH2]OC(=S)CCC + O=[C]O | 375.3 |
| C-O | CCCC(=S)OC[C]=O + [OH] | 457.1 |
| C-H | [CH2]CCC(=S)OCC(=O)O + [H] | 427.3 |
| C-H | C[CH]CC(=S)OCC(=O)O + [H] | 413.8 |
| C-H | CC[CH]C(=S)OCC(=O)O + [H] | 365.9 |
| C-H | CCCC(=S)O[CH]C(=O)O + [H] | 390.3 |
| O-H | CCCC(=S)OCC([O])=O + [H] | 465.7 |